# Computed bond lengths and angles (isolated molecules, atoms numbered as in the SMILES, hydrogens last)

## N#CCCC[C@@H]1CO1

bond   length (Å)
N1#C2  1.156
C2-C3  1.463
C3-C4  1.533
C4-C5  1.526
C5-C6  1.500
C6-C7  1.460
C7-O8  1.431
O8-C6  1.435

angle     value (degrees)
N1-C2-C3  178.0
C2-C3-C4  111.3
C3-C4-C5  113.2
C4-C5-C6  112.7
C5-C6-C7  122.0
C5-C6-O8  116.3
C7-C6-O8  59.2
C6-C7-O8  59.5
C7-O8-C6  61.3

## COC(C[Si](C)(C)C)(OC)[S@@](C)=O

bond     length (Å)
C1-O2    1.422
O2-C3    1.407
C3-C4    1.512
C4-Si5   1.906
Si5-C6   1.859
Si5-C7   1.876
Si5-C8   1.867
C3-O9    1.391
O9-C10   1.425
C3-S11   1.870
S11-C12  1.795
S11=O13  1.485

angle      value (degrees)
C1-O2-C3   115.0
O2-C3-C4   114.8
O2-C3-O9   112.5
O2-C3-S11  100.0
C4-C3-O9   106.1
C4-C3-S11  115.0
O9-C3-S11  108.5
C3-C4-Si5  122.4
C4-Si5-C6  113.3
C4-Si5-C7  102.7
C4-Si5-C8  112.2
C6-Si5-C7  109.0
C6-Si5-C8  111.9
C7-Si5-C8  107.1

## C=C[C@@H](Cc1ccccc1)OC/C=C/CC

bond     length (Å)
C1=C2    1.332
C2-C3    1.499
C3-C4    1.527
C4-C5    1.502
C5:C6    1.394
C6:C7    1.391
C7:C8    1.391
C8:C9    1.391
C9:C10   1.390
C3-O11   1.423
O11-C12  1.415
C12-C13  1.502
C13=C14  1.332
C14-C15  1.497
C15-C16  1.527
C10:C5   1.395

angle       value (degrees)
C1-C2-C3    123.9
C2-C3-C4    111.0
C2-C3-O11   110.6
C4-C3-O11   106.5
C3-C4-C5    112.5
C4-C5-C6    120.3
C4-C5-C10   121.0
C6-C5-C10   118.7
C5-C6-C7    120.9
C6-C7-C8    120.0
C7-C8-C9    119.6
C8-C9-C10   120.2
C9-C10-C5   120.7
C3-O11-C12  113.5

## C#C[C@@H]1CC[C@]1(C)Oc1ncncn1

bond     length (Å)
C1#C2    1.206
C2-C3    1.453
C3-C4    1.557
C4-C5    1.544
C5-C6    1.533
C6-C7    1.513
C6-O8    1.432
O8-C9    1.325
C9:N10   1.332
N10:C11  1.331
C11:N12  1.327
N12:C13  1.337
C13:N14  1.323
C6-C3    1.562
N14:C9   1.336

angle      value (degrees)
C1-C2-C3   178.5
C2-C3-C4   112.2
C2-C3-C6   113.8
C4-C3-C6   86.9
C3-C4-C5   88.7
C4-C5-C6   88.4
C5-C6-C7   113.1
C5-C6-O8   110.8
C5-C6-C3   88.9
C7-C6-O8   111.0
C7-C6-C3   113.3
O8-C6-C3   117.9
C6-O8-C9   119.4
O8-C9-N10  120.1

## Sc1cccc(/C=C\Cc2ccccc2)c1

bond     length (Å)
S1-C2    1.764
C2:C3    1.394
C3:C4    1.389
C4:C5    1.388
C5:C6    1.399
C6-C7    1.472
C7=C8    1.340
C8-C9    1.497
C9-C10   1.516
C10:C11  1.393
C11:C12  1.393
C12:C13  1.388
C13:C14  1.392
C14:C15  1.389
C6:C16   1.398
C16:C2   1.393
C15:C10  1.397

angle       value (degrees)
S1-C2-C3    117.8
S1-C2-C16   122.2
C3-C2-C16   120.0
C2-C3-C4    119.5
C3-C4-C5    120.5
C4-C5-C6    120.5
C5-C6-C7    118.8
C5-C6-C16   118.7
C7-C6-C16   122.4
C6-C7-C8    127.7
C7-C8-C9    127.1
C8-C9-C10   114.7
C9-C10-C11  122.0
C9-C10-C15  119.5